Computed proton affinities of O=C=C(O)CC1CCC1 (gas phase, 298.15 K, from a machine-learned potential, ±0.02 eV)

ion formed: atom | proton affinity (eV)
- O=C=C([OH2+])CC1CCC1: O | 7.819
- OC(=C=[OH+])CC1CCC1: O | 7.550